Conformers of C/N=C(/CBr)CC(=O)O (calculated, isolated molecules, atoms numbered as in the SMILES, hydrogens last, ±0.1 kcal/mol):

conformer	shape	energy above the lowest (kcal/mol)
1	N2-C3-C4-Br5 -114°; N2-C3-C6-C7 -98°; C3-C6-C7-O8 -18°; C6-C7-O9-H17 178°	0.00
2	N2-C3-C4-Br5 -113°; N2-C3-C6-C7 -87°; C3-C6-C7-O8 111°; C6-C7-O9-H17 179°	0.07
3	N2-C3-C4-Br5 121°; N2-C3-C6-C7 -76°; C3-C6-C7-O8 29°; C6-C7-O9-H17 -178°	0.43
4	N2-C3-C4-Br5 125°; N2-C3-C6-C7 -83°; C3-C6-C7-O8 31°; C6-C7-O9-H17 -178°	0.88